Conformers, computed (isolated molecules, atoms numbered as in the SMILES, hydrogens last, from a machine-learned potential, ±0.4 kJ/mol)

O=S(=O)(Nc1cccnc1)[C@@H]1CCCN1

conformer	shape	energy above the lowest (kJ/mol)
1	O1-S2-N4-C5 -57°; S2-N4-C5-C6 60°; O1-S2-C11-C12 -79°	0.0
2	O1-S2-N4-C5 173°; S2-N4-C5-C6 -51°; O1-S2-C11-C12 176°	2.9
3	O1-S2-N4-C5 171°; S2-N4-C5-C6 -124°; O1-S2-C11-C12 54°	5.8
4	O1-S2-N4-C5 57°; S2-N4-C5-C6 -54°; O1-S2-C11-C12 170°	7.2
5	O1-S2-N4-C5 54°; S2-N4-C5-C6 -55°; O1-S2-C11-C12 170°	7.2

O=S(=O)(Nc1cccnc1)[C@@H]1CSCN1

conformer	shape	energy above the lowest (kJ/mol)
1	O1-S2-N4-C5 174°; S2-N4-C5-C6 68°; O1-S2-C11-C12 73°	0.0
2	O1-S2-N4-C5 170°; S2-N4-C5-C6 -113°; O1-S2-C11-C12 72°	4.1
3	O1-S2-N4-C5 46°; S2-N4-C5-C6 -60°; O1-S2-C11-C12 73°	8.3
4	O1-S2-N4-C5 9°; S2-N4-C5-C6 59°; O1-S2-C11-C12 81°	11.3
5	O1-S2-N4-C5 9°; S2-N4-C5-C6 -97°; O1-S2-C11-C12 76°	14.3

O=S(=O)(Nc1cccnc1)[C@@H]1OCS[C@H]1Cc1ncccc1CO

conformer	shape	energy above the lowest (kJ/mol)
1	O1-S2-N4-C5 56°; S2-N4-C5-C6 -67°; O1-S2-C11-O12 -177°; S14-C15-C16-C17 68°; C15-C16-C17-N18 84°	0.0
2	O1-S2-N4-C5 180°; S2-N4-C5-C6 63°; O1-S2-C11-O12 -67°; S14-C15-C16-C17 170°; C15-C16-C17-N18 -91°; hydrogen bond O24-H···O3 2.02 Å	1.1
3	O1-S2-N4-C5 -171°; S2-N4-C5-C6 124°; O1-S2-C11-O12 48°; S14-C15-C16-C17 -174°; C15-C16-C17-N18 65°	1.9
4	O1-S2-N4-C5 64°; S2-N4-C5-C6 128°; O1-S2-C11-O12 -177°; S14-C15-C16-C17 72°; C15-C16-C17-N18 86°	5.2
5	O1-S2-N4-C5 57°; S2-N4-C5-C6 116°; O1-S2-C11-O12 -171°; S14-C15-C16-C17 179°; C15-C16-C17-N18 -89°	13.2

O=S(=O)(Nc1cccnc1)[C@@H]1OCS[C@@H]2C[C@@H]3NCC[C@@H]3[C@H]12

conformer	shape	energy above the lowest (kJ/mol)
1	O1-S2-N4-C5 57°; S2-N4-C5-C6 -64°; O1-S2-C11-O12 -169°; S2 on C11 equatorial; C16 on C15 equatorial; C21 on C22 axial	0.0
2	O1-S2-N4-C5 58°; S2-N4-C5-C6 -65°; O1-S2-C11-O12 -168°; S2 on C11 equatorial; C16 on C15 equatorial; C21 on C22 axial	0.2
3	O1-S2-N4-C5 58°; S2-N4-C5-C6 117°; O1-S2-C11-O12 -170°; S2 on C11 equatorial; C16 on C15 equatorial; C21 on C22 axial	2.3
4	O1-S2-N4-C5 180°; S2-N4-C5-C6 55°; O1-S2-C11-O12 -172°; S2 on C11 equatorial; C16 on C15 equatorial; C21 on C22 axial	9.6
5	O1-S2-N4-C5 -145°; S2-N4-C5-C6 139°; O1-S2-C11-O12 -173°; S2 on C11 equatorial; C16 on C15 equatorial; C21 on C22 axial	13.8